**Calculated geometry (isolated molecules, Å, at the energy minimum)**

20
C7H10N2O
N 0.6093 1.9921 0.0635
C 0.3492 0.6331 0.1743
H 2.7136 1.9794 -0.2524
C 1.9389 2.4960 0.3234
H 2.1788 2.3983 1.3813
H 1.5489 -2.2451 1.4891
C 1.2124 -0.2316 0.8480
H -0.5473 -3.1276 0.5277
H 0.1491 2.4214 -0.7198
C -0.2915 -2.0819 0.4242
H 2.1331 0.1314 1.2775
C -1.1513 -1.2100 -0.2533
H 1.9636 3.5536 0.0754
O -2.9388 -0.9432 -1.7612
C -0.8380 0.1302 -0.3793
H -1.5100 0.7894 -0.9086
N -2.3756 -1.7395 -0.7258
H -2.2191 -2.6483 -1.1421
H -3.8021 -0.7187 -1.4080
C 0.8767 -1.5791 0.9663

Structure: CNc1cccc(NO)c1

48
C17H26N4Si
C -2.8444 3.6200 -0.6607
H -3.3436 5.4741 -0.0696
H 4.7897 -3.4713 -1.7514
H -1.0771 4.7938 1.1011
H -2.1937 0.2317 3.6485
C 3.3825 -0.6606 -1.4181
H -3.8792 2.8208 -3.7862
H 4.0606 -4.4755 -0.5067
C 1.6759 -3.1101 -2.1919
C 0.2619 -1.5334 2.1531
H 0.6248 -2.0761 3.0114
Si 2.7916 -2.3519 -0.9052
C 4.3040 -3.4464 -0.7736
C -3.5290 3.7147 -1.8803
H -0.4892 0.1198 -2.0243
H 5.0354 -3.0695 -0.0576
N 2.0487 -2.3508 0.6957
C -1.6545 -0.7081 3.5450
C 0.9138 -1.5999 0.9143
H 4.0228 -0.2260 -0.6487
C -0.8848 -0.7528 2.2562
H 2.5510 0.0184 -1.5915
C -2.5270 1.6428 -2.6179
H -2.2401 0.5382 1.1946
H 1.8275 -3.8233 2.1932
N -0.9811 0.4595 -1.2162
C 2.5626 -3.1023 1.8274
C -2.1217 4.7083 1.4184
H -2.2083 3.8417 2.0731
N 0.4795 -0.9211 -0.1566
H 1.4108 -4.1320 -1.9160
H 2.8298 -2.4407 2.6552
C -0.6091 -0.1603 -0.0411
C -1.8484 1.5404 -1.4050
C -1.9919 2.5382 -0.4369
H -2.3860 -1.5163 3.5748
N -3.0431 4.5933 0.3097
H 2.1893 -3.1491 -3.1552
H -1.4146 2.4771 0.4717
H 3.9706 -0.7370 -2.3354
H 3.4519 -3.6475 1.5327
H -2.3855 5.5885 1.9983
C -1.3356 -0.0478 1.1486
H 0.7573 -2.5404 -2.3113
H -0.9927 -0.8275 4.4007
H -4.1937 4.5499 -2.0574
C -3.3528 2.7386 -2.8455
H -2.4145 0.8683 -3.3637

Structure: CNc1cccc(Nc2cc(C)cc(N(C)[Si](C)(C)C)n2)c1

30
C9H15BNO3P
H 3.2732 -2.1320 1.6171
O 0.7046 -1.8549 -1.3829
O 0.1902 1.5286 1.2360
H 1.2999 -1.4398 -0.7449
P 2.9032 0.2669 1.4104
H -4.4755 1.5281 0.5018
C -3.0267 -0.0834 -1.3494
C -3.6332 2.1746 0.2483
C -0.7388 -0.1334 -0.4587
H -3.4897 -1.5417 -2.8360
H 4.1511 -1.1976 2.8510
H 5.1781 0.2886 0.6375
H -3.8075 2.5816 -0.7520
N -2.3810 1.4722 0.3432
H 0.9811 1.7669 1.7332
H 2.4133 -1.4617 3.0219
O 1.6179 -0.2217 0.4763
H -1.6363 1.9037 0.8568
C -2.7247 -1.1553 -2.1760
H -1.2210 -2.5724 -2.8098
H -3.6178 2.9986 0.9564
H 4.0864 0.9675 -0.5741
H 4.1861 -0.7957 -0.3644
B 0.3790 0.4198 0.4536
C -1.4703 -1.7374 -2.1731
H -4.0160 0.3450 -1.3713
C -0.4962 -1.2271 -1.3200
C -2.0523 0.4348 -0.4849
C 4.2106 0.1649 0.1503
C 3.2123 -1.2876 2.3036

Structure: CNc1cccc(O)c1B(O)OP(C)C

30
C11H17NO
H -1.6575 3.3671 0.5987
C 3.0071 2.3075 0.0384
C 0.1037 -0.0573 0.0601
C 0.8559 1.1284 0.1839
H 1.8545 -1.2390 0.0556
H 2.9292 2.8826 0.9598
H 0.9700 -1.2754 -2.2613
H -3.0139 1.3394 0.3071
H -3.7304 -0.6969 0.9361
H 1.1653 -2.9077 -1.6109
C 0.3892 -2.4175 0.9752
H -3.7410 -2.0688 -0.1937
C -3.3937 -1.0521 -0.0392
C -1.1693 2.4153 0.4423
H 0.4865 -1.9827 1.9697
H 2.6839 2.9442 -0.7920
N 2.2509 1.0785 0.1457
H -0.6353 -2.7532 0.8455
H -3.8027 -0.4075 -0.8189
H -0.4406 -2.1761 -1.7051
C 0.7882 -1.4019 -0.0989
C 0.6098 -1.9747 -1.5060
H 2.6082 0.3499 -0.4451
C 0.2115 2.3566 0.3859
H 4.0540 2.0520 -0.1044
C -1.9388 1.2721 0.2813
H 0.7868 3.2622 0.4942
C -1.2945 0.0522 0.0832
O -1.9841 -1.1116 -0.1056
H 1.0472 -3.2856 0.9182

Structure: CNc1cccc(OC)c1C(C)C

29
C11H12N4O2
H 2.5835 -1.4197 -5.1610
H -1.4194 0.8577 1.2018
C -0.0549 -0.5220 -0.6318
C -1.0463 -1.4231 -0.2710
H 1.4047 0.0803 -2.0574
N -1.4106 1.6106 3.9322
C -0.4324 2.2638 3.3266
C 0.6393 -0.6477 -1.8360
C -0.6691 -2.6051 -2.3537
C 0.2059 1.9409 2.0313
C -1.3366 -2.4667 -1.1555
C 0.3341 -1.6858 -2.7101
N -0.0607 3.3211 4.0639
H -2.1044 -3.1801 -0.8902
C -1.5933 2.3393 5.0617
H -2.3257 2.0983 5.8107
C 2.1942 -1.0981 -4.1988
H 2.9584 -1.2666 -3.4332
N -0.7943 3.3902 5.1855
H -0.2191 -0.1375 2.0180
H 0.9400 -2.7489 -4.3039
C -0.3425 0.7172 1.3438
H -1.5847 -1.3407 0.6594
N 0.9661 -1.8142 -3.9364
H 2.0020 -0.0277 -4.2591
H -0.9170 -3.4125 -3.0299
O 1.0952 2.6390 1.6038
H 0.6544 3.9962 3.8546
O 0.3331 0.5418 0.1349

Structure: CNc1cccc(OCC(=O)c2ncn[nH]2)c1